Calculated conformers (gas phase, atoms numbered as in the SMILES, hydrogens last, from a machine-learned potential, ±0.4 kJ/mol)

**O=C1[C@@H](Cl)CC[C@@H]1c1ccc(Cl)cc1**

conformer	shape	relative energy (kJ/mol)
1	C6-C7-C8-C9 -9°	0.00
2	C6-C7-C8-C9 2°	0.51

**O=C1[C@H](Cl)CC[C@@H]1c1ccc(Cl)cc1**

conformer	shape	relative energy (kJ/mol)
1	C6-C7-C8-C9 113°	0.00
2	C6-C7-C8-C9 176°	7.41

**CC(=O)[C@@H](F)Cl**

conformer	shape	relative energy (kJ/mol)
1	C1-C2-C4-F5 -39°	0.00
2	C1-C2-C4-F5 175°	8.00

**N#C[C@@H]1CC[C@@H](Cl)N1**

conformer	shape	relative energy (kJ/mol)
1	differs in other angles	0.00
2	differs in other angles	8.74

**N#C[C@@H]1CC[C@H](Cl)N1**

conformer	shape	relative energy (kJ/mol)
1	differs in other angles	0.00
2	differs in other angles	22.47